# Electron affinities of radicals (calculated, gas phase, 298.15 K, machine-learned potential, ±0.6 kcal/mol)

radical	anion	electron affinity (kcal/mol)
CN(C1CCCO1)C1[N]CCCC1SCC(N)=O	CN(C1CCCO1)C1[N-]CCCC1SCC(N)=O	35.0
CN(C1CCCO1)C1NCCCC1S[CH]C(N)=O	CN(C1CCCO1)C1NCCCC1S[CH-]C(N)=O	41.6
CN(C)c1onc(Br)c1[S]	CN(C)c1onc(Br)c1[S-]	52.5
CN(C)c1sc([S])nc1C(N)=O	CN(C)c1sc([S-])nc1C(N)=O	62.0
CN(C)c1sc(S)nc1C([NH])=O	CN(C)c1sc(S)nc1C([NH-])=O	70.8
CN(C1CCCO1)C1NCCCC1SCC([NH])=O	CN(C1CCCO1)C1NCCCC1SCC([NH-])=O	71.5